Reaction enthalpies from bond strengths (calculated, gas phase, 298.15 K, bond dissociation enthalpies in kJ/mol, ±2 kJ/mol)

Oc1ccnc(C(F)(F)F)n1 + C -> Cc1nccc(O)n1 + FC(F)F: ΔH -6.2 kJ/mol
  broken: C-C in Oc1ccnc(C(F)(F)F)n1 432.8, C-H in C 438.0
  formed: C-C in Cc1nccc(O)n1 430.9, C-H in FC(F)F 446.1